## Calculated reaction enthalpies from bond strengths (gas phase, 298.15 K, bond dissociation enthalpies in kJ/mol, ±2 kJ/mol)

CC(=O)NN1CCC(CO)C1 + hydrogen ([H][H]) -> CC(=O)NN1CCC(C)C1 + water (O): ΔH -84.5 kJ/mol
  broken: C-O in CC(=O)NN1CCC(CO)C1 400.6, H-H in hydrogen ([H][H]) 435.4
  formed: C-H in CC(=O)NN1CCC(C)C1 424.1, O-H in water (O) 496.4